Computed conformers (gas phase, atoms numbered as in the SMILES, hydrogens last, from a machine-learned potential, ±0.4 kJ/mol):

**CS/C(O)=C\C(=O)CC(=O)O**

conformer: shape | relative energy (kJ/mol)
1: C1-S2-C3-O4 -141°; S2-C3-O4-H15 17°; C3-C5-C6-O7 2°; C5-C6-C8-C9 156°; C6-C8-C9-O10 -156°; hydrogen bond O11-H···O7 1.72 Å | 0.0
2: C1-S2-C3-O4 0°; S2-C3-O4-H15 180°; C3-C5-C6-O7 -179°; C5-C6-C8-C9 179°; C6-C8-C9-O10 -179°; hydrogen bond O11-H···O7 1.67 Å | 1.9
3: C1-S2-C3-O4 -51°; S2-C3-O4-H15 174°; C3-C5-C6-O7 176°; C5-C6-C8-C9 -60°; C6-C8-C9-O10 -10° | 8.4
4: C1-S2-C3-O4 4°; S2-C3-O4-H15 179°; C3-C5-C6-O7 -180°; C5-C6-C8-C9 179°; C6-C8-C9-O10 97° | 10.5

**CS/C(O)=C/C(=O)CC1CC1**

1: C1-S2-C3-O4 -2°; S2-C3-O4-H15 -179°; C3-C5-C6-O7 1°; C5-C6-C8-C9 95°; C6-C8-C9-C10 -85°; hydrogen bond O4-H···O7 1.52 Å | 0.0
2: C1-S2-C3-O4 1°; S2-C3-O4-H15 180°; C3-C5-C6-O7 0°; C5-C6-C8-C9 -125°; C6-C8-C9-C10 156°; hydrogen bond O4-H···O7 1.51 Å | 0.0
3: C1-S2-C3-O4 -1°; S2-C3-O4-H15 -180°; C3-C5-C6-O7 0°; C5-C6-C8-C9 -87°; C6-C8-C9-C10 -76°; hydrogen bond O4-H···O7 1.52 Å | 0.2
4: C1-S2-C3-O4 1°; S2-C3-O4-H15 180°; C3-C5-C6-O7 -1°; C5-C6-C8-C9 170°; C6-C8-C9-C10 -87°; hydrogen bond O4-H···O7 1.55 Å | 0.9
5: C1-S2-C3-O4 0°; S2-C3-O4-H15 -180°; C3-C5-C6-O7 0°; C5-C6-C8-C9 -55°; C6-C8-C9-C10 163°; hydrogen bond O4-H···O7 1.54 Å | 1.1